**Conformers of NC/C=C(\O)CCl, computed (isolated molecules, atoms numbered as in the SMILES, hydrogens last, machine-learned potential, ±0.4 kJ/mol)**

| conformer | shape | relative energy (kJ/mol) |
| --- | --- | --- |
| 1 | H8-N1-C2-C3 172°; N1-C2-C3-C4 -35°; C3-C4-O5-H13 12°; C3-C4-C6-Cl7 5°; hydrogen bond O5-H···N1 1.82 Å | 0.0 |
| 2 | H8-N1-C2-C3 67°; N1-C2-C3-C4 -130°; C3-C4-O5-H13 156°; C3-C4-C6-Cl7 -130° | 17.9 |
| 3 | H8-N1-C2-C3 -56°; N1-C2-C3-C4 118°; C3-C4-O5-H13 -156°; C3-C4-C6-Cl7 129° | 18.8 |
| 4 | H8-N1-C2-C3 -67°; N1-C2-C3-C4 122°; C3-C4-O5-H13 156°; C3-C4-C6-Cl7 -130° | 18.8 |
| 5 | H8-N1-C2-C3 -60°; N1-C2-C3-C4 -112°; C3-C4-O5-H13 -156°; C3-C4-C6-Cl7 129° | 19.5 |